Calculated bond dissociation enthalpy by substituent (isolated molecules, 298.15 K, ±0.02 eV):

substituent: molecule | product | bond dissociation enthalpy (eV)
- methoxycarbonyl: COC(=O)C(O)C(=O)OCC(C)C | COC(=O)C(O)[C]=O + CC(C)C[O] | 4.346
- fluoro: CC(C)COC(=O)C(O)F | CC(C)C[O] + O=[C]C(O)F | 4.449
- hydroxymethyl: CC(C)COC(=O)C(O)CO | CC(C)C[O] + O=[C]C(O)CO | 4.457
- trifluoromethyl: CC(C)COC(=O)C(O)C(F)(F)F | CC(C)C[O] + O=[C]C(O)C(F)(F)F | 4.466
- bromo: CC(C)COC(=O)C(O)Br | CC(C)C[O] + O=[C]C(O)Br | 4.481